## Acidities, computed (gas phase, 298.15 K, machine-learned potential, ±0.5 kcal/mol)

### O=C1NC(=O)C(CCO)N1

{"ion_formed": "O=C1[N-]C(=O)C(CCO)N1", "atom": "N", "deprotonation_enthalpy_kcal_per_mol": 334.4}
{"ion_formed": "O=C1[N-]C(CCO)C(=O)N1", "atom": "N", "deprotonation_enthalpy_kcal_per_mol": 339.2}
{"ion_formed": "O=c1[nH]c(=O)[c-](CCO)[nH]1", "atom": "C", "deprotonation_enthalpy_kcal_per_mol": 349.1}

### O=Cc1nccc(CO)n1

{"ion_formed": "O=Cc1nccc(C[O-])n1", "atom": "O", "deprotonation_enthalpy_kcal_per_mol": 357.5}

### N#CC(CO)NC(=O)c1ccccc1

{"ion_formed": "N#CC(CO)[N-]C(=O)c1ccccc1", "atom": "N", "deprotonation_enthalpy_kcal_per_mol": 330.5}
{"ion_formed": "N#C[C-](CO)NC(=O)c1ccccc1", "atom": "C", "deprotonation_enthalpy_kcal_per_mol": 353.8}